Conformers (computed, isolated molecules, atoms numbered as in the SMILES, hydrogens last, machine-learned potential, ±0.1 kcal/mol)

CN(C)[C@@H](CC#N)c1ccccc1

conformer,shape,ΔE (kcal/mol)
1,C1-N2-C4-C5 52°; N2-C4-C5-C6 53°; N2-C4-C8-C9 -44°,0.00
2,C1-N2-C4-C5 177°; N2-C4-C5-C6 -85°; N2-C4-C8-C9 133°,0.61
3,C1-N2-C4-C5 -70°; N2-C4-C5-C6 -169°; N2-C4-C8-C9 97°,0.97
4,C1-N2-C4-C5 -72°; N2-C4-C5-C6 -59°; N2-C4-C8-C9 95°,1.20
5,C1-N2-C4-C5 -61°; N2-C4-C5-C6 -164°; N2-C4-C8-C9 54°,1.67

NC(=O)[C@@H]1CCC[C@@H]2[C@@H]1CCN[C@@]2(F)Cl

conformer,shape,ΔE (kcal/mol)
1,H16-N1-C2-O3 -3°; N1-C2-C4-C5 -126°,0.00
2,H16-N1-C2-O3 -176°; N1-C2-C4-C5 -75°,0.87
3,H16-N1-C2-O3 6°; N1-C2-C4-C5 49°,1.98

NC(=O)[C@@H]1CCC[C@@H]2[C@@H]1CCN[C@]2(F)Cl

conformer,shape,ΔE (kcal/mol)
1,H16-N1-C2-O3 -7°; N1-C2-C4-C5 -97°; C2 on C4 axial; C13 on C8 equatorial; C10 on C9 equatorial; C7 on C8 equatorial; C4 on C9 equatorial; F14 on C13 equatorial; Cl15 on C13 axial,0.00
2,H16-N1-C2-O3 -171°; N1-C2-C4-C5 -147°,2.49
3,H16-N1-C2-O3 11°; N1-C2-C4-C5 49°; C2 on C4 axial; C13 on C8 equatorial; C10 on C9 equatorial; C7 on C8 equatorial; C4 on C9 equatorial; F14 on C13 equatorial; Cl15 on C13 axial,3.68
4,H16-N1-C2-O3 -4°; N1-C2-C4-C5 -121°,4.78

NC(=O)[C@@H]1CCC[C@@H]2[C@H]1CCN[C@@]2(F)Cl

conformer,shape,ΔE (kcal/mol)
1,H16-N1-C2-O3 5°; N1-C2-C4-C5 147°; C2 on C4 axial; C13 on C8 equatorial; C10 on C9 axial; C7 on C8 axial; C4 on C9 equatorial; F14 on C13 equatorial; Cl15 on C13 axial,0.00
2,H16-N1-C2-O3 8°; N1-C2-C4-C5 -62°; C2 on C4 axial; C13 on C8 equatorial; C10 on C9 axial; C7 on C8 axial; C4 on C9 equatorial; F14 on C13 equatorial; Cl15 on C13 axial,0.54
3,H16-N1-C2-O3 -172°; N1-C2-C4-C5 -107°; C2 on C4 equatorial; C13 on C8 axial; C10 on C9 equatorial; C7 on C8 equatorial; C4 on C9 axial; F14 on C13 axial; Cl15 on C13 equatorial,3.92
4,H16-N1-C2-O3 168°; N1-C2-C4-C5 151°; C2 on C4 axial; C13 on C8 equatorial; C10 on C9 axial; C7 on C8 axial; C4 on C9 equatorial; F14 on C13 equatorial; Cl15 on C13 axial,4.89

NC(=O)[C@@H]1CCC[C@@H]2[C@H]1CCN[C@]2(F)Cl

conformer,shape,ΔE (kcal/mol)
1,H16-N1-C2-O3 8°; N1-C2-C4-C5 -63°; C2 on C4 axial; C13 on C8 equatorial; C10 on C9 axial; C7 on C8 axial; C4 on C9 equatorial; F14 on C13 axial; Cl15 on C13 equatorial,0.00
2,H16-N1-C2-O3 7°; N1-C2-C4-C5 -171°; C2 on C4 axial; C13 on C8 equatorial; C10 on C9 axial; C7 on C8 axial; C4 on C9 equatorial; F14 on C13 axial; Cl15 on C13 equatorial,0.22
3,H16-N1-C2-O3 -6°; N1-C2-C4-C5 -96°,4.01
4,H16-N1-C2-O3 -8°; N1-C2-C4-C5 -111°; C2 on C4 equatorial; C13 on C8 axial; C10 on C9 equatorial; C7 on C8 equatorial; C4 on C9 axial; F14 on C13 equatorial; Cl15 on C13 axial,4.61

NCC(=O)SCc1ccc(N)cc1

conformer,shape,ΔE (kcal/mol)
1,H14-N1-C2-C3 -64°; N1-C2-C3-O4 -13°; C2-C3-S5-C6 174°; C3-S5-C6-C7 -87°; S5-C6-C7-C8 95°,0.00
2,H14-N1-C2-C3 -49°; N1-C2-C3-O4 19°; C2-C3-S5-C6 -178°; C3-S5-C6-C7 -90°; S5-C6-C7-C8 91°,0.13
3,H14-N1-C2-C3 -56°; N1-C2-C3-O4 3°; C2-C3-S5-C6 -179°; C3-S5-C6-C7 -178°; S5-C6-C7-C8 -91°,0.80
4,H14-N1-C2-C3 67°; N1-C2-C3-O4 20°; C2-C3-S5-C6 -175°; C3-S5-C6-C7 -150°; S5-C6-C7-C8 -90°,1.07
5,H14-N1-C2-C3 40°; N1-C2-C3-O4 -27°; C2-C3-S5-C6 176°; C3-S5-C6-C7 92°; S5-C6-C7-C8 90°,1.39